## Conformers (calculated, gas phase, atoms numbered as in the SMILES, hydrogens last, ±0.1 kcal/mol)

### CC(=O)CC[C@H](CC=O)C(=O)O

conformer: shape | energy above the lowest (kcal/mol)
- 1: C1-C2-C4-C5 -162°; C2-C4-C5-C6 66°; C4-C5-C6-C7 -174°; C5-C6-C7-C8 180°; C6-C7-C8-O9 2° | 0.00
- 2: C1-C2-C4-C5 166°; C2-C4-C5-C6 -65°; C4-C5-C6-C7 -67°; C5-C6-C7-C8 88°; C6-C7-C8-O9 2° | 1.12
- 3: C1-C2-C4-C5 173°; C2-C4-C5-C6 175°; C4-C5-C6-C7 -175°; C5-C6-C7-C8 159°; C6-C7-C8-O9 6°; hydrogen bond O12-H···O9 1.86 Å | 1.43
- 4: C1-C2-C4-C5 -164°; C2-C4-C5-C6 64°; C4-C5-C6-C7 179°; C5-C6-C7-C8 175°; C6-C7-C8-O9 -132° | 1.91
- 5: C1-C2-C4-C5 -173°; C2-C4-C5-C6 -179°; C4-C5-C6-C7 66°; C5-C6-C7-C8 171°; C6-C7-C8-O9 -2° | 2.43

### vinylcyclohexane (C=CC1CCCCC1)

- 1: C1-C2-C3-C4 -119°; C2 on C3 equatorial | 0.00
- 2: C1-C2-C3-C4 -4°; C2 on C3 equatorial | 0.35
- 3: C1-C2-C3-C4 116° | 6.08
- 4: C1-C2-C3-C4 2° | 6.78
- 5: C1-C2-C3-C4 1° | 6.79